A relaxed molecule: calculated positions (Å); atoms in the order of the SMILES, hydrogens last

# O=C[C@H]1O[C@H]1Cc1ccccc1

22
O=C[C@H]1O[C@H]1Cc1ccccc1
O -2.273 2.245 1.845
C -1.081 2.091 1.940
C -0.126 2.561 0.901
O 1.228 2.720 1.343
C 0.953 1.684 0.411
C 1.155 0.259 0.857
C 0.473 -0.696 -0.088
C -0.881 -0.997 0.062
C -1.522 -1.845 -0.833
C -0.815 -2.402 -1.894
C 0.534 -2.106 -2.053
C 1.172 -1.258 -1.154
H -0.626 1.596 2.815
H -0.506 3.337 0.249
H 1.303 1.897 -0.594
H 2.228 0.061 0.875
H 0.786 0.129 1.873
H -1.440 -0.568 0.884
H -2.569 -2.071 -0.701
H -1.311 -3.063 -2.589
H 1.092 -2.539 -2.872
H 2.224 -1.035 -1.278

Bonds of each atom but hydrogen, with their lengths:
O1: C2 1.206
C2: O1 1.206, C3 1.487, H13 1.103
C3: C2 1.487, O4 1.433, C5 1.474, H14 1.082
O4: C3 1.433, C5 1.420
C5: C3 1.474, O4 1.420, C6 1.507, H15 1.085
C6: C5 1.507, C7 1.507, H16 1.091, H17 1.089
C7: C6 1.507, C8 1.395, C12 1.393
C8: C7 1.395, C9 1.390, H18 1.083
C9: C8 1.390, C10 1.391, H19 1.079
C10: C9 1.391, C11 1.390, H20 1.080
C11: C10 1.390, C12 1.391, H21 1.081
C12: C7 1.393, C11 1.391, H22 1.083